# Calculated bonds broken and formed (gas phase, 298.15 K, bond dissociation enthalpies in kJ/mol, machine-learned potential, ±2 kJ/mol)

CON1CC(Cl)CC1=O + methane, C → ethane, CC + O=C1CC(Cl)CN1O
Broken: C-O in CON1CC(Cl)CC1=O 243, C-H in methane, C 438
Formed: C-C in ethane, CC 377, O-H in O=C1CC(Cl)CN1O 335
ΔH = 681 - 712 = -31 kJ/mol